Conformers of N[C@@](O)(CC(=O)O)[C@H]1CO1, computed (gas phase, atoms numbered as in the SMILES, hydrogens last, ±0.4 kJ/mol):

conformer: shape, relative energy (kJ/mol)
1: H11-N1-C2-O3 -42°; N1-C2-O3-H13 -70°; N1-C2-C4-C5 62°; C2-C4-C5-O6 138°; C4-C5-O7-H16 7°; hydrogen bond O7-H···N1 1.82 Å, 0.00
2: H11-N1-C2-O3 -50°; N1-C2-O3-H13 175°; N1-C2-C4-C5 -177°; C2-C4-C5-O6 16°; C4-C5-O7-H16 -178°; hydrogen bond O3-H···O6 2.03 Å, 0.24
3: H11-N1-C2-O3 56°; N1-C2-O3-H13 -158°; N1-C2-C4-C5 50°; C2-C4-C5-O6 73°; C4-C5-O7-H16 178°; hydrogen bond O3-H···O10 2.11 Å, 2.39
4: H11-N1-C2-O3 66°; N1-C2-O3-H13 -57°; N1-C2-C4-C5 -64°; C2-C4-C5-O6 33°; C4-C5-O7-H16 -178°; hydrogen bond N1-H···O6 2.16 Å, 2.56
5: H11-N1-C2-O3 69°; N1-C2-O3-H13 -68°; N1-C2-C4-C5 53°; C2-C4-C5-O6 68°; C4-C5-O7-H16 179°, 3.77